Bond dissociation enthalpies (calculated, gas phase, 298.15 K, some bonds left out, ±0.02 eV)

N#CCC(CO)C(=O)NCBr

{"bond": "C-C", "radicals_formed": "[C]#N + [CH2]C(CO)C(=O)NCBr", "bond_dissociation_enthalpy_ev": 5.218}
{"bond": "N-H", "radicals_formed": "N#CCC(CO)C(=O)[N]CBr + hydrogen atom ([H])", "bond_dissociation_enthalpy_ev": 4.833}
{"bond": "O-H", "radicals_formed": "N#CCC(C[O])C(=O)NCBr + hydrogen atom ([H])", "bond_dissociation_enthalpy_ev": 4.576}
{"bond": "C-N", "radicals_formed": "N#CCC([C]=O)CO + [NH]CBr", "bond_dissociation_enthalpy_ev": 4.268}
{"bond": "C-N", "radicals_formed": "N#CCC(CO)C([NH])=O + [CH2]Br", "bond_dissociation_enthalpy_ev": 4.209}
{"bond": "C-O", "radicals_formed": "[CH2]C(CC#N)C(=O)NCBr + hydroxyl radical ([OH])", "bond_dissociation_enthalpy_ev": 4.168}
{"bond": "C-H", "radicals_formed": "N#CCC(CO)C(=O)N[CH]Br + hydrogen atom ([H])", "bond_dissociation_enthalpy_ev": 4.165}
{"bond": "C-H", "radicals_formed": "N#CCC([CH]O)C(=O)NCBr + hydrogen atom ([H])", "bond_dissociation_enthalpy_ev": 4.151}
{"bond": "C-H", "radicals_formed": "N#CC[C](CO)C(=O)NCBr + hydrogen atom ([H])", "bond_dissociation_enthalpy_ev": 4.102}
{"bond": "C-H", "radicals_formed": "N#C[CH]C(CO)C(=O)NCBr + hydrogen atom ([H])", "bond_dissociation_enthalpy_ev": 4.049}
{"bond": "C-C", "radicals_formed": "N#CC[CH]CO + O=[C]NCBr", "bond_dissociation_enthalpy_ev": 3.931}
{"bond": "C-C", "radicals_formed": "N#CC[CH]C(=O)NCBr + [CH2]O", "bond_dissociation_enthalpy_ev": 3.697}
{"bond": "C-C", "radicals_formed": "[CH2]C#N + O=C([CH]CO)NCBr", "bond_dissociation_enthalpy_ev": 3.358}
{"bond": "C-Br", "radicals_formed": "[CH2]NC(=O)C(CO)CC#N + bromine atom ([Br])", "bond_dissociation_enthalpy_ev": 2.764}

N#CCNC(=O)C(C=O)CBr

{"bond": "N-H", "radicals_formed": "N#CC[N]C(=O)C(C=O)CBr + hydrogen atom ([H])", "bond_dissociation_enthalpy_ev": 4.779}
{"bond": "C-C", "radicals_formed": "[C]#N + [CH2]NC(=O)C(C=O)CBr", "bond_dissociation_enthalpy_ev": 4.745}
{"bond": "C-H", "radicals_formed": "N#CCNC(=O)C([CH]Br)C=O + hydrogen atom ([H])", "bond_dissociation_enthalpy_ev": 4.308}
{"bond": "C-N", "radicals_formed": "N#CC[NH] + O=[C]C(C=O)CBr", "bond_dissociation_enthalpy_ev": 4.305}
{"bond": "C-H", "radicals_formed": "N#CCNC(=O)C([C]=O)CBr + hydrogen atom ([H])", "bond_dissociation_enthalpy_ev": 3.943}
{"bond": "C-N", "radicals_formed": "[CH2]C#N + [NH]C(=O)C(C=O)CBr", "bond_dissociation_enthalpy_ev": 3.780}
{"bond": "C-H", "radicals_formed": "N#CCNC(=O)[C](C=O)CBr + hydrogen atom ([H])", "bond_dissociation_enthalpy_ev": 3.716}
{"bond": "C-H", "radicals_formed": "N#C[CH]NC(=O)C(C=O)CBr + hydrogen atom ([H])", "bond_dissociation_enthalpy_ev": 3.702}
{"bond": "C-C", "radicals_formed": "N#CCN[C]=O + O=C[CH]CBr", "bond_dissociation_enthalpy_ev": 3.413}
{"bond": "C-C", "radicals_formed": "N#CCNC(=O)[CH]C=O + [CH2]Br", "bond_dissociation_enthalpy_ev": 3.393}
{"bond": "C-C", "radicals_formed": "N#CCNC(=O)[CH]CBr + formyl radical ([CH]=O)", "bond_dissociation_enthalpy_ev": 3.287}
{"bond": "C-Br", "radicals_formed": "[CH2]C(C=O)C(=O)NCC#N + bromine atom ([Br])", "bond_dissociation_enthalpy_ev": 3.059}

N#CCNC(=O)CCC(F)(F)F

{"bond": "C-F", "radicals_formed": "N#CCNC(=O)CC[C](F)F + fluorine atom ([F])", "bond_dissociation_enthalpy_ev": 5.544}
{"bond": "C-C", "radicals_formed": "[C]#N + [CH2]NC(=O)CCC(F)(F)F", "bond_dissociation_enthalpy_ev": 4.764}
{"bond": "N-H", "radicals_formed": "N#CC[N]C(=O)CCC(F)(F)F + hydrogen atom ([H])", "bond_dissociation_enthalpy_ev": 4.727}
{"bond": "C-H", "radicals_formed": "N#CCNC(=O)C[CH]C(F)(F)F + hydrogen atom ([H])", "bond_dissociation_enthalpy_ev": 4.454}
{"bond": "C-C", "radicals_formed": "[CH2]CC(=O)NCC#N + F[C](F)F", "bond_dissociation_enthalpy_ev": 4.381}
{"bond": "C-N", "radicals_formed": "N#CC[NH] + O=[C]CCC(F)(F)F", "bond_dissociation_enthalpy_ev": 4.208}
{"bond": "C-H", "radicals_formed": "N#CCNC(=O)[CH]CC(F)(F)F + hydrogen atom ([H])", "bond_dissociation_enthalpy_ev": 4.148}
{"bond": "C-C", "radicals_formed": "N#CCN[C]=O + [CH2]CC(F)(F)F", "bond_dissociation_enthalpy_ev": 3.887}
{"bond": "C-C", "radicals_formed": "[CH2]C(=O)NCC#N + [CH2]C(F)(F)F", "bond_dissociation_enthalpy_ev": 3.878}
{"bond": "C-N", "radicals_formed": "[CH2]C#N + [NH]C(=O)CCC(F)(F)F", "bond_dissociation_enthalpy_ev": 3.689}
{"bond": "C-H", "radicals_formed": "N#C[CH]NC(=O)CCC(F)(F)F + hydrogen atom ([H])", "bond_dissociation_enthalpy_ev": 3.683}

NC(=O)C(CO)C(=O)NCF

{"bond": "N-H", "radicals_formed": "[NH]C(=O)C(CO)C(=O)NCF + hydrogen atom ([H])", "bond_dissociation_enthalpy_ev": 5.037}
{"bond": "N-H", "radicals_formed": "NC(=O)C(CO)C(=O)[N]CF + hydrogen atom ([H])", "bond_dissociation_enthalpy_ev": 4.923}
{"bond": "O-H", "radicals_formed": "NC(=O)C(C[O])C(=O)NCF + hydrogen atom ([H])", "bond_dissociation_enthalpy_ev": 4.800}
{"bond": "C-F", "radicals_formed": "[CH2]NC(=O)C(CO)C(N)=O + fluorine atom ([F])", "bond_dissociation_enthalpy_ev": 4.689}
{"bond": "C-N", "radicals_formed": "amino radical ([NH2]) + O=[C]C(CO)C(=O)NCF", "bond_dissociation_enthalpy_ev": 4.578}
{"bond": "C-N", "radicals_formed": "[NH]C(=O)C(CO)C(N)=O + [CH2]F", "bond_dissociation_enthalpy_ev": 4.514}
{"bond": "C-N", "radicals_formed": "NC(=O)C([C]=O)CO + [NH]CF", "bond_dissociation_enthalpy_ev": 4.394}
{"bond": "C-O", "radicals_formed": "[CH2]C(C(N)=O)C(=O)NCF + hydroxyl radical ([OH])", "bond_dissociation_enthalpy_ev": 4.316}
{"bond": "C-H", "radicals_formed": "NC(=O)C(CO)C(=O)N[CH]F + hydrogen atom ([H])", "bond_dissociation_enthalpy_ev": 4.271}
{"bond": "C-H", "radicals_formed": "NC(=O)C([CH]O)C(=O)NCF + hydrogen atom ([H])", "bond_dissociation_enthalpy_ev": 4.174}
{"bond": "C-H", "radicals_formed": "NC(=O)[C](CO)C(=O)NCF + hydrogen atom ([H])", "bond_dissociation_enthalpy_ev": 4.078}
{"bond": "C-C", "radicals_formed": "NC(=O)[CH]CO + O=[C]NCF", "bond_dissociation_enthalpy_ev": 3.843}
{"bond": "C-C", "radicals_formed": "N[C]=O + O=C([CH]CO)NCF", "bond_dissociation_enthalpy_ev": 3.794}
{"bond": "C-C", "radicals_formed": "NC(=O)[CH]C(=O)NCF + [CH2]O", "bond_dissociation_enthalpy_ev": 3.664}

NC(=O)C(C[N+](=O)[O-])C(=O)NCS

{"bond": "N-H", "radicals_formed": "[NH]C(=O)C(C[N+](=O)[O-])C(=O)NCS + hydrogen atom ([H])", "bond_dissociation_enthalpy_ev": 4.964}
{"bond": "N-H", "radicals_formed": "NC(=O)C(C[N+](=O)[O-])C(=O)[N]CS + hydrogen atom ([H])", "bond_dissociation_enthalpy_ev": 4.639}
{"bond": "C-N", "radicals_formed": "amino radical ([NH2]) + O=[C]C(C[N+](=O)[O-])C(=O)NCS", "bond_dissociation_enthalpy_ev": 4.459}
{"bond": "C-N", "radicals_formed": "NC(=O)C([C]=O)C[N+](=O)[O-] + [NH]CS", "bond_dissociation_enthalpy_ev": 4.292}
{"bond": "C-H", "radicals_formed": "NC(=O)C([CH][N+](=O)[O-])C(=O)NCS + hydrogen atom ([H])", "bond_dissociation_enthalpy_ev": 4.216}
{"bond": "C-H", "radicals_formed": "NC(=O)C(C[N+](=O)[O-])C(=O)N[CH]S + hydrogen atom ([H])", "bond_dissociation_enthalpy_ev": 3.990}
{"bond": "C-N", "radicals_formed": "[NH]C(=O)C(C[N+](=O)[O-])C(N)=O + [CH2]S", "bond_dissociation_enthalpy_ev": 3.945}
{"bond": "C-H", "radicals_formed": "NC(=O)[C](C[N+](=O)[O-])C(=O)NCS + hydrogen atom ([H])", "bond_dissociation_enthalpy_ev": 3.943}
{"bond": "S-H", "radicals_formed": "NC(=O)C(C[N+](=O)[O-])C(=O)NC[S] + hydrogen atom ([H])", "bond_dissociation_enthalpy_ev": 3.833}
{"bond": "C-C", "radicals_formed": "NC(=O)[CH]C[N+](=O)[O-] + O=[C]NCS", "bond_dissociation_enthalpy_ev": 3.703}
{"bond": "C-C", "radicals_formed": "N[C]=O + O=C([CH]C[N+](=O)[O-])NCS", "bond_dissociation_enthalpy_ev": 3.630}
{"bond": "C-C", "radicals_formed": "NC(=O)[CH]C(=O)NCS + [CH2][N+](=O)[O-]", "bond_dissociation_enthalpy_ev": 3.535}
{"bond": "C-S", "radicals_formed": "[CH2]NC(=O)C(C[N+](=O)[O-])C(N)=O + sulfanyl radical ([SH])", "bond_dissociation_enthalpy_ev": 2.952}

NC(=O)CC(C(=O)NCC(=O)O)C1CC1

{"bond": "N-H", "radicals_formed": "NC(=O)CC(C(=O)[N]CC(=O)O)C1CC1 + hydrogen atom ([H])", "bond_dissociation_enthalpy_ev": 4.889}
{"bond": "N-H", "radicals_formed": "[NH]C(=O)CC(C(=O)NCC(=O)O)C1CC1 + hydrogen atom ([H])", "bond_dissociation_enthalpy_ev": 4.860}
{"bond": "O-H", "radicals_formed": "NC(=O)CC(C(=O)NCC([O])=O)C1CC1 + hydrogen atom ([H])", "bond_dissociation_enthalpy_ev": 4.778}
{"bond": "C-O", "radicals_formed": "NC(=O)CC(C(=O)NC[C]=O)C1CC1 + hydroxyl radical ([OH])", "bond_dissociation_enthalpy_ev": 4.752}
{"bond": "C-H", "radicals_formed": "NC(=O)CC(C(=O)NCC(=O)O)C1[CH]C1 + hydrogen atom ([H])", "bond_dissociation_enthalpy_ev": 4.723}
{"bond": "C-H", "radicals_formed": "NC(=O)CC([C]1CC1)C(=O)NCC(=O)O + hydrogen atom ([H])", "bond_dissociation_enthalpy_ev": 4.668}
{"bond": "C-N", "radicals_formed": "amino radical ([NH2]) + O=[C]CC(C(=O)NCC(=O)O)C1CC1", "bond_dissociation_enthalpy_ev": 4.416}
{"bond": "C-N", "radicals_formed": "NC(=O)CC([C]=O)C1CC1 + [NH]CC(=O)O", "bond_dissociation_enthalpy_ev": 4.376}
{"bond": "C-H", "radicals_formed": "NC(=O)[CH]C(C(=O)NCC(=O)O)C1CC1 + hydrogen atom ([H])", "bond_dissociation_enthalpy_ev": 4.111}
{"bond": "C-C", "radicals_formed": "NC(=O)C[CH]C(=O)NCC(=O)O + [CH]1CC1", "bond_dissociation_enthalpy_ev": 4.091}
{"bond": "C-N", "radicals_formed": "[NH]C(=O)C(CC(N)=O)C1CC1 + [CH2]C(=O)O", "bond_dissociation_enthalpy_ev": 4.075}
{"bond": "C-C", "radicals_formed": "N[C]=O + [CH2]C(C(=O)NCC(=O)O)C1CC1", "bond_dissociation_enthalpy_ev": 4.043}
{"bond": "C-H", "radicals_formed": "NC(=O)C[C](C(=O)NCC(=O)O)C1CC1 + hydrogen atom ([H])", "bond_dissociation_enthalpy_ev": 3.978}
{"bond": "C-C", "radicals_formed": "NC(=O)C[CH]C1CC1 + O=[C]NCC(=O)O", "bond_dissociation_enthalpy_ev": 3.911}
{"bond": "C-H", "radicals_formed": "NC(=O)CC(C(=O)N[CH]C(=O)O)C1CC1 + hydrogen atom ([H])", "bond_dissociation_enthalpy_ev": 3.911}
{"bond": "C-C", "radicals_formed": "[CH2]NC(=O)C(CC(N)=O)C1CC1 + O=[C]O", "bond_dissociation_enthalpy_ev": 3.767}
{"bond": "C-C", "radicals_formed": "[CH2]C(N)=O + O=C(O)CNC(=O)[CH]C1CC1", "bond_dissociation_enthalpy_ev": 3.597}